Computed conformers (gas phase, atoms numbered as in the SMILES, hydrogens last, machine-learned potential, ±0.1 kcal/mol):

**CC[C@H]1CCCC[C@H]1NCO**

conformer	shape	relative energy (kcal/mol)
1	C1-C2-C3-C4 60°; C7-C8-N9-C10 -66°; C8-N9-C10-O11 92°; N9-C10-O11-H30 41°; C2 on C3 axial; N9 on C8 equatorial	0.00
2	C1-C2-C3-C4 63°; C7-C8-N9-C10 -82°; C8-N9-C10-O11 175°; N9-C10-O11-H30 -49°; C2 on C3 axial; N9 on C8 equatorial	0.63
3	C1-C2-C3-C4 59°; C7-C8-N9-C10 -179°; C8-N9-C10-O11 72°; N9-C10-O11-H30 -157°; C2 on C3 axial; N9 on C8 equatorial	3.06
4	C1-C2-C3-C4 56°; C7-C8-N9-C10 32°; C8-N9-C10-O11 170°; N9-C10-O11-H30 -45°; C2 on C3 axial; N9 on C8 equatorial	3.20
5	C1-C2-C3-C4 62°; C7-C8-N9-C10 -68°; C8-N9-C10-O11 94°; N9-C10-O11-H30 -166°; C2 on C3 axial; N9 on C8 equatorial	3.38

**CC[C@H]1CCCC[C@@H]1NCO**

conformer	shape	relative energy (kcal/mol)
1	C1-C2-C3-C4 -67°; C7-C8-N9-C10 78°; C8-N9-C10-O11 81°; N9-C10-O11-H30 48°; C2 on C3 equatorial; N9 on C8 equatorial	0.00
2	C1-C2-C3-C4 60°; C7-C8-N9-C10 56°; C8-N9-C10-O11 51°; N9-C10-O11-H30 66°; C2 on C3 equatorial; N9 on C8 equatorial	0.47
3	C1-C2-C3-C4 -71°; C7-C8-N9-C10 62°; C8-N9-C10-O11 163°; N9-C10-O11-H30 -42°; C2 on C3 equatorial; N9 on C8 equatorial	0.62
4	C1-C2-C3-C4 64°; C7-C8-N9-C10 62°; C8-N9-C10-O11 51°; N9-C10-O11-H30 66°; C2 on C3 axial; N9 on C8 axial	1.40
5	C1-C2-C3-C4 169°; C7-C8-N9-C10 65°; C8-N9-C10-O11 51°; N9-C10-O11-H30 68°; C2 on C3 axial; N9 on C8 axial	1.60

**CC[C@H]1CCCC[C@H]1O[C@@]12C[C@H]1[C@H](OC(C)=O)CCS2**

conformer	shape	relative energy (kcal/mol)
1	C1-C2-C3-C4 70°; C7-C8-O9-C10 -74°; C8-O9-C10-C11 97°; C12-C13-O14-C15 80°; C13-O14-C15-C16 -177°; C2 on C3 equatorial; O9 on C8 axial; O9 on C10 axial; C11 on C10 equatorial; C11 on C12 equatorial; O14 on C13 equatorial	0.00
2	C1-C2-C3-C4 179°; C7-C8-O9-C10 -71°; C8-O9-C10-C11 103°; C12-C13-O14-C15 -62°; C13-O14-C15-C16 178°	0.84

**CC[C@H]1CCCC[C@H]2C[C@H](C(=O)Nc3ncno3)CO[C@@H]12**

conformer	shape	relative energy (kcal/mol)
1	C1-C2-C3-C4 55°; C9-C10-C11-O12 -21°; C10-C11-N13-C14 -5°; C11-N13-C14-N15 3°; C7 on C8 axial; C11 on C10 equatorial; C3 on C21 equatorial	0.00
2	C1-C2-C3-C4 -180°; C9-C10-C11-O12 -100°; C10-C11-N13-C14 2°; C11-N13-C14-N15 -179°	1.62
3	C1-C2-C3-C4 74°; C9-C10-C11-O12 -100°; C10-C11-N13-C14 0°; C11-N13-C14-N15 -176°	1.85
4	C1-C2-C3-C4 147°; C9-C10-C11-O12 -22°; C10-C11-N13-C14 -5°; C11-N13-C14-N15 -178°; C7 on C8 axial; C11 on C10 equatorial; C3 on C21 equatorial	1.92
5	C1-C2-C3-C4 -50°; C9-C10-C11-O12 -23°; C10-C11-N13-C14 -7°; C11-N13-C14-N15 2°; C7 on C8 axial; C11 on C10 equatorial; C3 on C21 equatorial	2.18